Reaction energies, calculated (isolated molecules, 298.15 K, machine-learned potential, ±0.9 kcal/mol):

reaction	heat of reaction (kcal/mol)	ΔG (kcal/mol)
O=[N+]([O-])c1ccc2nc(C3CC3)[nH]c2c1Cl + Cl (hydrogen chloride) → O=[N+]([O-])c1ccc2nc(C3CC3)[nH]c2c1 + ClCl (chlorine)	22.9	22.4
O=[N+]([O-])c1cc2nc(S)[nH]c2cc1[N+](=O)[O-] + O (water) → O=[N+]([O-])c1ccc2nc(S)[nH]c2c1 + O[N+](=O)[O-] (nitric acid)	19.0	17.5